Conformers (computed, gas phase, atoms numbered as in the SMILES, hydrogens last, from a machine-learned potential, ±0.4 kJ/mol)

NC(=O)C[C@H](Br)CCBr

conformer: shape, energy above the lowest (kJ/mol)
1: H10-N1-C2-O3 -164°; N1-C2-C4-C5 -91°; C2-C4-C5-Br6 75°; C4-C5-C7-C8 -55°; C5-C7-C8-Br9 -58°, 0.0
2: H10-N1-C2-O3 -163°; N1-C2-C4-C5 -93°; C2-C4-C5-Br6 73°; C4-C5-C7-C8 -174°; C5-C7-C8-Br9 62°, 2.5
3: H10-N1-C2-O3 5°; N1-C2-C4-C5 -157°; C2-C4-C5-Br6 -169°; C4-C5-C7-C8 -174°; C5-C7-C8-Br9 178°, 4.4
4: H10-N1-C2-O3 8°; N1-C2-C4-C5 -167°; C2-C4-C5-Br6 -170°; C4-C5-C7-C8 180°; C5-C7-C8-Br9 62°, 4.5
5: H10-N1-C2-O3 -10°; N1-C2-C4-C5 -160°; C2-C4-C5-Br6 -172°; C4-C5-C7-C8 61°; C5-C7-C8-Br9 -82°, 5.8

NC(=O)C[C@H](Cl)CCC(F)(F)F

1: H13-N1-C2-O3 176°; N1-C2-C4-C5 -160°; C2-C4-C5-Cl6 -170°; C4-C5-C7-C8 -175°; C5-C7-C8-C9 -179°, 0.0
2: H13-N1-C2-O3 166°; N1-C2-C4-C5 131°; C2-C4-C5-Cl6 -67°; C4-C5-C7-C8 -177°; C5-C7-C8-C9 178°, 0.7
3: H13-N1-C2-O3 -10°; N1-C2-C4-C5 -95°; C2-C4-C5-Cl6 72°; C4-C5-C7-C8 -56°; C5-C7-C8-C9 -64°, 1.3
4: H13-N1-C2-O3 172°; N1-C2-C4-C5 -153°; C2-C4-C5-Cl6 -174°; C4-C5-C7-C8 56°; C5-C7-C8-C9 175°, 3.9
5: H13-N1-C2-O3 -10°; N1-C2-C4-C5 -85°; C2-C4-C5-Cl6 75°; C4-C5-C7-C8 -173°; C5-C7-C8-C9 175°, 4.7

NC(=O)C[C@H](O)CCBr

1: H10-N1-C2-O3 1°; N1-C2-C4-C5 -157°; C2-C4-C5-O6 -63°; C4-C5-O6-H15 57°; C4-C5-C7-C8 180°; hydrogen bond O6-H···O3 1.96 Å, 0.0
2: H10-N1-C2-O3 4°; N1-C2-C4-C5 -163°; C2-C4-C5-O6 -62°; C4-C5-O6-H15 57°; C4-C5-C7-C8 179°; hydrogen bond O6-H···O3 1.97 Å, 1.7
3: H10-N1-C2-O3 -6°; N1-C2-C4-C5 149°; C2-C4-C5-O6 63°; C4-C5-O6-H15 -51°; C4-C5-C7-C8 -177°; hydrogen bond O6-H···O3 1.96 Å, 2.8
4: H10-N1-C2-O3 4°; N1-C2-C4-C5 -155°; C2-C4-C5-O6 -65°; C4-C5-O6-H15 56°; C4-C5-C7-C8 64°; hydrogen bond O6-H···O3 1.97 Å, 6.1
5: H10-N1-C2-O3 -1°; N1-C2-C4-C5 -161°; C2-C4-C5-O6 -61°; C4-C5-O6-H15 58°; C4-C5-C7-C8 -53°; hydrogen bond O6-H···O3 1.96 Å, 6.3

NCC[C@H](Br)CCC(=O)O

1: H11-N1-C2-C3 -78°; N1-C2-C3-C4 55°; C2-C3-C4-Br5 -173°; C3-C4-C6-C7 -168°; C4-C6-C7-C8 70°, 0.0
2: H11-N1-C2-C3 -67°; N1-C2-C3-C4 -176°; C2-C3-C4-Br5 -65°; C3-C4-C6-C7 -176°; C4-C6-C7-C8 67°, 5.1
3: H11-N1-C2-C3 78°; N1-C2-C3-C4 -55°; C2-C3-C4-Br5 -59°; C3-C4-C6-C7 -173°; C4-C6-C7-C8 67°, 9.2
4: H11-N1-C2-C3 55°; N1-C2-C3-C4 180°; C2-C3-C4-Br5 -70°; C3-C4-C6-C7 57°; C4-C6-C7-C8 179°, 11.6
5: H11-N1-C2-C3 175°; N1-C2-C3-C4 -178°; C2-C3-C4-Br5 67°; C3-C4-C6-C7 -170°; C4-C6-C7-C8 179°, 12.0

NCCC[C@H](CCO)Cc1ccccc1

1: H16-N1-C2-C3 158°; N1-C2-C3-C4 63°; C2-C3-C4-C5 -80°; C3-C4-C5-C6 -62°; C4-C5-C6-C7 118°; hydrogen bond O8-H···N1 1.99 Å, 0.0
2: H16-N1-C2-C3 166°; N1-C2-C3-C4 53°; C2-C3-C4-C5 56°; C3-C4-C5-C6 -164°; C4-C5-C6-C7 64°, 3.2
3: H16-N1-C2-C3 -64°; N1-C2-C3-C4 -179°; C2-C3-C4-C5 177°; C3-C4-C5-C6 59°; C4-C5-C6-C7 55°, 7.8
4: H16-N1-C2-C3 -172°; N1-C2-C3-C4 -63°; C2-C3-C4-C5 -173°; C3-C4-C5-C6 -58°; C4-C5-C6-C7 -48°, 9.0
5: H16-N1-C2-C3 -64°; N1-C2-C3-C4 -178°; C2-C3-C4-C5 179°; C3-C4-C5-C6 62°; C4-C5-C6-C7 164°, 11.6

O=C(O)[C@H](CCC1CC1)CC1CC1

1: O1-C2-O3-H14 0°; O1-C2-C4-C5 65°; C2-C4-C5-C6 61°; C4-C5-C6-C7 179°; C5-C6-C7-C8 153°, 0.0
2: O1-C2-O3-H14 0°; O1-C2-C4-C5 -119°; C2-C4-C5-C6 57°; C4-C5-C6-C7 176°; C5-C6-C7-C8 -83°, 1.7
3: O1-C2-O3-H14 -1°; O1-C2-C4-C5 96°; C2-C4-C5-C6 169°; C4-C5-C6-C7 -178°; C5-C6-C7-C8 -84°, 1.9
4: O1-C2-O3-H14 -1°; O1-C2-C4-C5 94°; C2-C4-C5-C6 177°; C4-C5-C6-C7 -57°; C5-C6-C7-C8 -148°, 2.0
5: O1-C2-O3-H14 0°; O1-C2-C4-C5 69°; C2-C4-C5-C6 170°; C4-C5-C6-C7 -176°; C5-C6-C7-C8 154°, 2.5